## Computed deprotonation enthalpies (gas phase, 298.15 K, ±0.02 eV)

### CCN1CC(C(C)(C)C)CC1=O

ion formed                 atom  deprotonation enthalpy (eV)
CCN1CC(C(C)(C)C)[CH-]C1=O  C     16.150

### NCc1ncccc1[N+](=O)[O-]

ion formed                  atom  deprotonation enthalpy (eV)
[NH-]Cc1ncccc1[N+](=O)[O-]  N     16.520

### Nc1ccc([N+](=O)[O-])[nH]1

ion formed                     atom  deprotonation enthalpy (eV)
Nc1ccc([N+](=O)[O-])[n-]1      N     14.520
[NH-]c1ccc([N+](=O)[O-])[nH]1  N     14.700

### C#Cc1nc(CC)cc(S(C)(=O)=O)n1

ion formed                        atom  deprotonation enthalpy (eV)
C#Cc1nc(CC)cc(S([CH2-])(=O)=O)n1  C     15.434
[C-]#Cc1nc(CC)cc(S(C)(=O)=O)n1    C     15.516

### CS(=O)(=O)c1cccc(S(=O)(=O)NCBr)c1

ion formed                              atom  deprotonation enthalpy (eV)
[CH2-]S(=O)(=O)c1cccc(S(=O)(=O)NCBr)c1  C     15.391

### CCC1CC(S)C(=O)O1

ion formed           atom  deprotonation enthalpy (eV)
CCC1CC([S-])C(=O)O1  S     14.753
CCC1C[C-](S)C(=O)O1  C     15.464

### CN(C)C=NC(=O)CS(C)(=O)=O

ion formed                     atom  deprotonation enthalpy (eV)
CN(C)C=NC(=O)[CH-]S(C)(=O)=O   C     14.967
[CH2-]S(=O)(=O)CC(=O)N=CN(C)C  C     15.755

### CC(=O)C1CCC(CN)C1

ion formed              atom  deprotonation enthalpy (eV)
[CH2-]C(=O)C1CCC(CN)C1  C     15.672
CC(=O)[C-]1CCC(CN)C1    C     15.868
CC(=O)C1CCC(C[NH-])C1   N     16.852

### COc1cc(C(N)=O)[nH]n1

ion formed                atom  deprotonation enthalpy (eV)
COc1cc(C(N)=O)[n-]n1      N     14.765
COc1cc(C([NH-])=O)[nH]n1  N     15.102

### C=Cc1csc(C(N)=O)n1

ion formed              atom  deprotonation enthalpy (eV)
C=Cc1csc(C([NH-])=O)n1  N     15.305

### NCC1CCN(C(N)=O)C1

ion formed             atom  deprotonation enthalpy (eV)
[NH-]C(=O)N1CCC(CN)C1  N     15.709
[NH-]CC1CCN(C(N)=O)C1  N     16.710

### C#Cc1nccc(C(=O)OC)n1

ion formed               atom  deprotonation enthalpy (eV)
[C-]#Cc1nccc(C(=O)OC)n1  C     15.783